Relaxed molecules, calculated positions (bohr). Atoms in the order of the SMILES, hydrogens last

{"atoms": ["C", "C", "O", "C", "C", "N", "C", "O", "C", "O", "C", "F", "F", "F", "H", "H", "H", "H", "H", "H", "H", "H", "H", "H"],
 "positions": [[6.278, -2.31, -0.022], [3.887, -0.774, -0.081], [3.259, 0.557, 1.677], [2.302, -0.979, -2.448], [-0.239, 0.336, -2.241], [-1.881, -0.874, -0.386], [-3.04, -3.084, -1.018], [-2.657, -4.217, -2.973], [-2.595, 0.45, 1.822], [-4.468, 2.342, 1.153], [-4.272, 4.523, 2.415], [-6.154, 6.011, 1.732], [-4.375, 4.199, 4.923], [-2.098, 5.725, 1.934], [5.802, -4.314, -0.063], [7.345, -1.883, 1.676], [7.419, -1.923, -1.692], [2.036, -2.968, -2.925], [3.39, -0.159, -4.005], [-1.18, 0.289, -4.068], [0.001, 2.295, -1.669], [-4.342, -3.764, 0.451], [-3.467, -0.846, 3.156], [-0.959, 1.368, 2.651]]}

Bonds of each atom but hydrogen, with their lengths:
C1: C2 2.842, H15 2.060, H16 2.050, H17 2.059
C2: C1 2.842, O3 2.293, C4 2.856
O3: C2 2.293
C4: C2 2.856, C5 2.869, H18 2.063, H19 2.069
C5: C4 2.869, N6 2.757, H20 2.056, H21 2.055
N6: C5 2.757, C7 2.574, C9 2.672
C7: N6 2.574, O8 2.292, H22 2.077
O8: C7 2.292
C9: N6 2.672, O10 2.745, H23 2.054, H24 2.051
O10: C9 2.745, C11 2.527
C11: O10 2.527, F12 2.495, F13 2.531, F14 2.530
F12: C11 2.495
F13: C11 2.531
F14: C11 2.530

Double bonds: C2=O3, C7=O8

SMILES: CC(=O)CCN(C=O)COC(F)(F)F

{"atoms": ["C", "C", "C", "C", "C", "S", "O", "C", "C", "C", "C", "C", "C", "N", "C", "C", "H", "H", "H", "H", "H", "H", "H", "H", "H", "H", "H"],
 "positions": [[6.451, -1.497, 1.714], [4.97, -3.143, 1.186], [3.118, -5.114, 0.613], [1.397, -5.686, 2.872], [0.034, -3.391, 3.854], [-0.473, -2.803, 6.831], [-0.712, -1.947, 1.931], [-1.921, 0.415, 2.481], [-1.99, 1.896, 0.07], [0.223, 2.24, -1.324], [0.191, 3.648, -3.529], [-2.071, 4.737, -4.354], [-2.11, 6.199, -6.637], [-2.141, 7.378, -8.48], [-4.287, 4.405, -2.97], [-4.234, 2.977, -0.769], [7.785, -0.072, 2.179], [4.101, -6.841, 0.071], [1.985, -4.52, -0.999], [2.461, -6.501, 4.426], [-0.028, -7.062, 2.294], [-0.827, 1.375, 3.94], [-3.807, 0.059, 3.228], [1.967, 1.385, -0.681], [1.896, 3.917, -4.618], [-6.027, 5.246, -3.627], [-5.955, 2.699, 0.3]]}

Bonds of each atom but hydrogen, with their lengths:
C1: C2 2.276, H17 2.007
C2: C1 2.276, C3 2.765
C3: C2 2.765, C4 2.897, H18 2.060, H19 2.058
C4: C3 2.897, C5 2.844, H20 2.052, H21 2.064
C5: C4 2.844, S6 3.077, O7 2.518
S6: C5 3.077
O7: C5 2.518, C8 2.710
C8: O7 2.710, C9 2.830, H22 2.061, H23 2.060
C9: C8 2.830, C10 2.638, C16 2.628
C10: C9 2.638, C11 2.616, H24 2.046
C11: C10 2.616, C12 2.643, H25 2.041
C12: C11 2.643, C13 2.711, C15 2.634
C13: C12 2.711, N14 2.188
N14: C13 2.188
C15: C12 2.634, C16 2.624, H26 2.041
C16: C9 2.628, C15 2.624, H27 2.045

Double bond: C5=S6
Triple bonds: C1#C2, C13#N14
Aromatic bonds: C9:C10, C9:C16, C10:C11, C11:C12, C12:C15, C15:C16

SMILES: C#CCCC(=S)OCc1ccc(C#N)cc1